Enthalpies of homolysis, calculated (isolated molecules, 298.15 K, some bonds left out, from a machine-learned potential, ±0.5 kcal/mol):

**O=CCc1nnc[nH]1**

bond: radicals formed | enthalpy of homolysis (kcal/mol)
C-H: O=CCc1nn[c][nH]1 + [H] (hydrogen atom) | 118.8
C-C: [CH2]C=O + [c]1nnc[nH]1 | 105.9
N-H: O=CCC1=NN=C[N]1 + [H] (hydrogen atom) | 104.2
C-H: O=[C]Cc1nnc[nH]1 + [H] (hydrogen atom) | 91.2
C-H: O=C[CH]c1nnc[nH]1 + [H] (hydrogen atom) | 81.0
C-C: [CH]=O (formyl radical) + [CH2]c1nnc[nH]1 | 74.8

**O=CN(O)c1cnon1**

C-H: O=CN(O)c1[c]non1 + [H] (hydrogen atom) | 121.5
C-H: O=[C]N(O)c1cnon1 + [H] (hydrogen atom) | 98.8
C-N: O=C[N]O + [c]1cnon1 | 90.0
O-H: [O]N(C=O)c1cnon1 + [H] (hydrogen atom) | 82.0
C-N: [CH]=O (formyl radical) + O[N]c1cnon1 | 70.5
N-O: O=C[N]c1cnon1 + [OH] (hydroxyl radical) | 61.0

**O=CN(O)c1nccs1**

C-H: O=CN(O)c1nc[c]s1 + [H] (hydrogen atom) | 119.0
C-H: O=CN(O)c1n[c]cs1 + [H] (hydrogen atom) | 115.3
C-H: O=[C]N(O)c1nccs1 + [H] (hydrogen atom) | 97.5
C-N: O=C[N]O + [c]1nccs1 | 86.2
O-H: [O]N(C=O)c1nccs1 + [H] (hydrogen atom) | 81.8
C-N: [CH]=O (formyl radical) + O[N]c1nccs1 | 67.8
N-O: O=C[N]c1nccs1 + [OH] (hydroxyl radical) | 54.1

**O=CN1CCCNC1**

C-H: O=CN1C[CH]CNC1 + [H] (hydrogen atom) | 100.8
N-H: O=CN1CCC[N]C1 + [H] (hydrogen atom) | 97.7
C-H: O=CN1[CH]CCNC1 + [H] (hydrogen atom) | 95.6
C-N: [CH]=O (formyl radical) + C1C[N]CNC1 | 95.2
C-H: O=[C]N1CCCNC1 + [H] (hydrogen atom) | 94.0
C-H: O=CN1CC[CH]NC1 + [H] (hydrogen atom) | 94.0
C-H: O=CN1[CH]NCCC1 + [H] (hydrogen atom) | 91.0

**O=CN1CCSC1**

C-H: O=[C]N1CCSC1 + [H] (hydrogen atom) | 94.2
C-H: O=CN1[CH]CSC1 + [H] (hydrogen atom) | 92.3
C-H: O=CN1C[CH]SC1 + [H] (hydrogen atom) | 92.0
C-N: [CH]=O (formyl radical) + C1CSC[N]1 | 89.2
C-H: O=CN1[CH]SCC1 + [H] (hydrogen atom) | 88.3

**O=CNCc1cnns1**

C-H: O=CNCc1[c]nns1 + [H] (hydrogen atom) | 116.1
N-H: O=C[N]Cc1cnns1 + [H] (hydrogen atom) | 110.7
C-C: [CH2]NC=O + [c]1cnns1 | 101.5
C-N: [CH]=O (formyl radical) + [NH]Cc1cnns1 | 97.7
C-H: O=[C]NCc1cnns1 + [H] (hydrogen atom) | 95.4
C-H: O=CN[CH]c1cnns1 + [H] (hydrogen atom) | 83.8
C-N: [NH]C=O + [CH2]c1cnns1 | 83.4

**O=CNNc1nnon1**

C-H: O=[C]NNc1nnon1 + [H] (hydrogen atom) | 95.3
C-N: [NH]NC=O + [c]1nnon1 | 92.8
N-H: O=C[N]Nc1nnon1 + [H] (hydrogen atom) | 84.3
N-H: O=CN[N]c1nnon1 + [H] (hydrogen atom) | 79.1
C-N: [CH]=O (formyl radical) + [NH]Nc1nnon1 | 76.4

**O=CNc1nnno1**

N-H: O=C[N]c1nnno1 + [H] (hydrogen atom) | 110.1
C-H: O=[C]Nc1nnno1 + [H] (hydrogen atom) | 97.0
C-N: [CH]=O (formyl radical) + [NH]c1nnno1 | 89.9